Binding of pairs of molecules (computed, gas phase, best geometry found, against the relaxed molecules far apart, from a machine-learned potential, ±0.1 kcal/mol):

pair	binding energy (kcal/mol)	closest contact
C=CCCC#N with benzonitrile, N#Cc1ccccc1	7.0	N···H 2.38 Å
NCC[C@@H](O)F with tetrahydrofuran, C1CCOC1	7.6	H···O 2.09 Å
C/C([SiH3])=N/O with benzonitrile, N#Cc1ccccc1	7.4	H···N 1.98 Å
CC(=O)CC[SiH3] with dimethyl sulfide, CSC	5.4	H···H 2.45 Å
bromide, [Br-] with acetylene, C#C	8.9	Br···H 2.48 Å
c1cnc[nH]1 with bromine, BrBr	9.0	N···Br 2.49 Å